**Conformers of CN(C)c1cccc2nnc(N(C)O)nc12, computed (isolated molecules, atoms numbered as in the SMILES, hydrogens last, ±0.4 kJ/mol)**

conformer	shape	energy above the lowest (kJ/mol)
1	C1-N2-C4-C5 -120°; N10-C11-N12-C13 -34°; C11-N12-O14-H29 -8°; hydrogen bond O14-H···N15 1.89 Å	0.00
2	C1-N2-C4-C5 -11°; N10-C11-N12-C13 -34°; C11-N12-O14-H29 -15°; hydrogen bond O14-H···N15 1.91 Å	0.79
3	C1-N2-C4-C5 -124°; N10-C11-N12-C13 -154°; C11-N12-O14-H29 23°; hydrogen bond O14-H···N10 1.93 Å	4.20
4	C1-N2-C4-C5 -124°; N10-C11-N12-C13 155°; C11-N12-O14-H29 -23°; hydrogen bond O14-H···N10 1.94 Å	4.38
5	C1-N2-C4-C5 -114°; N10-C11-N12-C13 34°; C11-N12-O14-H29 11°; hydrogen bond O14-H···N15 1.90 Å	13.22